**Bond dissociation enthalpies, calculated (gas phase, 298.15 K, some bonds left out, machine-learned potential, ±0.6 kcal/mol)**

CC(C)(C)COC(=O)OCOc1ccccc1

bond: radicals formed | bond dissociation enthalpy (kcal/mol)
- C-H: CC(C)(C)COC(=O)OCOc1cc[c]cc1 + hydrogen atom ([H]) | 113.6
- C-H: CC(C)(C)COC(=O)OCOc1[c]cccc1 + hydrogen atom ([H]) | 113.1
- C-H: CC(C)(C)COC(=O)OCOc1c[c]ccc1 + hydrogen atom ([H]) | 112.5
- C-H: [CH2]C(C)(C)COC(=O)OCOc1ccccc1 + hydrogen atom ([H]) | 102.7
- C-O: CC(C)(C)C[O] + O=[C]OCOc1ccccc1 | 102.0
- C-H: CC(C)(C)COC(=O)O[CH]Oc1ccccc1 + hydrogen atom ([H]) | 99.8
- C-O: CC(C)(C)CO[C]=O + [O]COc1ccccc1 | 99.8
- C-O: CC(C)(C)COC(=O)OC[O] + phenyl radical ([c]1ccccc1) | 99.7
- C-H: CC(C)(C)[CH]OC(=O)OCOc1ccccc1 + hydrogen atom ([H]) | 99.4
- C-O: [CH2]C(C)(C)C + [O]C(=O)OCOc1ccccc1 | 92.1
- C-O: CC(C)(C)COC([O])=O + [CH2]Oc1ccccc1 | 90.3
- C-C: tert-butyl radical (C[C](C)C) + [CH2]OC(=O)OCOc1ccccc1 | 88.6
- C-C: methyl radical ([CH3]) + C[C](C)COC(=O)OCOc1ccccc1 | 87.9
- C-O: [CH2]OC(=O)OCC(C)(C)C + phenoxy radical ([O]c1ccccc1) | 69.9

CC(C)COC(=O)OCO

- O-H: CC(C)COC(=O)OC[O] + hydrogen atom ([H]) | 107.4
- C-O: CC(C)C[O] + O=[C]OCO | 103.7
- C-H: [CH2]C(C)COC(=O)OCO + hydrogen atom ([H]) | 101.9
- C-O: CC(C)CO[C]=O + [O]CO | 101.5
- C-O: [CH2]OC(=O)OCC(C)C + hydroxyl radical ([OH]) | 101.4
- C-H: CC(C)[CH]OC(=O)OCO + hydrogen atom ([H]) | 99.1
- C-H: CC(C)COC(=O)O[CH]O + hydrogen atom ([H]) | 98.7
- C-H: C[C](C)COC(=O)OCO + hydrogen atom ([H]) | 97.6
- C-O: CC(C)COC([O])=O + [CH2]O | 93.5
- C-O: [CH2]C(C)C + [O]C(=O)OCO | 92.4
- C-C: isopropyl radical (C[CH]C) + [CH2]OC(=O)OCO | 89.4
- C-C: methyl radical ([CH3]) + C[CH]COC(=O)OCO | 89.3

CC(C)COC(=O)OCS(C)=O

- C-O: CC(C)C[O] + CS(=O)CO[C]=O | 103.1
- C-H: [CH2]C(C)COC(=O)OCS(C)=O + hydrogen atom ([H]) | 102.0
- C-H: [CH2]S(=O)COC(=O)OCC(C)C + hydrogen atom ([H]) | 101.7
- C-H: CC(C)[CH]OC(=O)OCS(C)=O + hydrogen atom ([H]) | 99.4
- C-H: CC(C)COC(=O)O[CH]S(C)=O + hydrogen atom ([H]) | 99.0
- C-H: C[C](C)COC(=O)OCS(C)=O + hydrogen atom ([H]) | 97.4
- C-O: [CH2]C(C)C + CS(=O)COC([O])=O | 92.6
- C-C: isopropyl radical (C[CH]C) + [CH2]OC(=O)OCS(C)=O | 89.9
- C-C: methyl radical ([CH3]) + C[CH]COC(=O)OCS(C)=O | 89.2
- C-O: CC(C)COC([O])=O + [CH2]S(C)=O | 85.4
- C-S: CC(C)COC(=O)OC[S]=O + methyl radical ([CH3]) | 54.9
- C-S: [CH2]OC(=O)OCC(C)C + C[S]=O | 50.3

CC(C)COC(=O)OCc1ccc(Cl)cc1

- C-H: CC(C)COC(=O)OCc1c[c]c(Cl)cc1 + hydrogen atom ([H]) | 114.5
- C-H: CC(C)COC(=O)OCc1[c]cc(Cl)cc1 + hydrogen atom ([H]) | 113.1
- C-C: [CH2]OC(=O)OCC(C)C + Clc1cc[c]cc1 | 103.2
- C-O: CC(C)C[O] + O=[C]OCc1ccc(Cl)cc1 | 102.6
- C-O: CC(C)CO[C]=O + [O]Cc1ccc(Cl)cc1 | 102.4
- C-H: [CH2]C(C)COC(=O)OCc1ccc(Cl)cc1 + hydrogen atom ([H]) | 102.1
- C-H: CC(C)[CH]OC(=O)OCc1ccc(Cl)cc1 + hydrogen atom ([H]) | 99.0
- C-H: C[C](C)COC(=O)OCc1ccc(Cl)cc1 + hydrogen atom ([H]) | 97.0
- C-Cl: CC(C)COC(=O)OCc1cc[c]cc1 + chlorine atom ([Cl]) | 97.0
- C-O: [CH2]C(C)C + [O]C(=O)OCc1ccc(Cl)cc1 | 91.3
- C-C: methyl radical ([CH3]) + C[CH]COC(=O)OCc1ccc(Cl)cc1 | 89.8
- C-C: isopropyl radical (C[CH]C) + [CH2]OC(=O)OCc1ccc(Cl)cc1 | 89.3
- C-H: CC(C)COC(=O)O[CH]c1ccc(Cl)cc1 + hydrogen atom ([H]) | 86.5
- C-O: CC(C)COC([O])=O + [CH2]c1ccc(Cl)cc1 | 76.6